Electron affinities of radicals, calculated (isolated molecules, 298.15 K, from a machine-learned potential, ±2 kJ/mol):

radical: anion, electron affinity (kJ/mol)
COC(=O)[CH]NS(=O)(=O)CCO: COC(=O)[CH-]NS(=O)(=O)CCO, 222
COC(=O)C[N]S(=O)(=O)CCO: COC(=O)C[N-]S(=O)(=O)CCO, 342
COC(=O)CNS(=O)(=O)[CH]CO: COC(=O)CNS(=O)(=O)[CH-]CO, 240
[CH2]C(=O)Cc1cccc(-c2cccs2)c1: [CH2-]C(=O)Cc1cccc(-c2cccs2)c1, 209
CC(=O)[CH]c1cccc(-c2cccs2)c1: CC(=O)[CH-]c1cccc(-c2cccs2)c1, 216
CN(C[S])C(=O)CCl: CN(C[S-])C(=O)CCl, 270
CN(CS)C(=O)[CH]Cl: CN(CS)C(=O)[CH-]Cl, 203
[CH2]C(=O)OC1CCCC(C(C)C)C1: [CH2-]C(=O)OC1CCCC(C(C)C)C1, 175
COC(O)([CH]C(=O)O)COc1ccccc1: COC(O)([CH-]C(=O)O)COc1ccccc1, 217
COC(O)(COc1ccccc1)CC([O])=O: COC(O)(COc1ccccc1)CC(=O)[O-], 393
N#C[CH]Nc1cccc(Cl)c1: N#C[CH-]Nc1cccc(Cl)c1, 156
N#CC[N]c1cccc(Cl)c1: N#CC[N-]c1cccc(Cl)c1, 248
COC(=O)C[C](Cl)C(=O)O: COC(=O)C[C-](Cl)C(=O)O, 212
COC(=O)CC(Cl)C([O])=O: COC(=O)CC(Cl)C(=O)[O-], 385